**Weakest bonds of unstable molecules (calculated, isolated molecules, 298.15 K, from a machine-learned potential, ±2 kJ/mol)**

molecule: weakest bond | bond dissociation enthalpy (kJ/mol)
- COOCF: O-O | 153.0
- NC(=O)CC(O)CN[N+](=O)[O-]: N-N | 217.2
- O=C(CCC(F)(F)F)OO: O-O | 193.6